Heats of reaction, computed (isolated molecules, 298.15 K, ±0.8 kcal/mol):

reaction: ΔH (kcal/mol)
COC(=O)OC[SiH3] + O -> CO + O=C(O)OC[SiH3]: 4.7
COC(=O)OC[SiH3] + O -> COC(=O)O + OC[SiH3]: 4.4
COC(=O)OC[SiH3] + ClCl -> O=C(OC[SiH3])OCCl + Cl: -28.1
COC(=O)OC[SiH3] + ClCl -> COC(=O)OC([SiH3])Cl + Cl: -28.9
COC(=O)OC[Si](C)(C)C + O -> CO + C[Si](C)(C)COC(=O)O: 4.5
COC(=O)OC[Si](C)(C)C + ClCl -> COC(=O)OC(Cl)[Si](C)(C)C + Cl: -30.7
COC(=O)OC[Si](C)(C)C + O -> COC(=O)O + C[Si](C)(C)CO: 5.2
COC(=O)OC[Si](C)(C)C + ClCl -> C[Si](C)(C)COC(=O)OCCl + Cl: -28.4
COC(=O)OCc1ccc(C)cc1 + O -> CO + Cc1ccc(COC(=O)O)cc1: 4.6
COC(=O)OCc1ccc(C)cc1 + C -> COC(=O)OC + Cc1ccc(C)cc1: 4.3
COC(=O)OCc1ccc(C)cc1 + ClCl -> COC(=O)OCc1ccc(CCl)cc1 + Cl: -27.1
COC(=O)OCc1ccc(C)cc1 + O[N+](=O)[O-] -> COC(=O)OCc1ccc(C)c([N+](=O)[O-])c1 + O: -28.4
COC(=O)OCc1ccc(C)cc1 + O[N+](=O)[O-] -> COC(=O)OCc1ccc(C)cc1[N+](=O)[O-] + O: -28.4
COC(=O)OCc1ccc(C)cc1 + ClCl -> COC(=O)OCc1ccc(C)c(Cl)c1 + Cl: -30.2
COC(=O)OCc1ccc(C)cc1 + ClCl -> Cc1ccc(COC(=O)OCCl)cc1 + Cl: -28.3
COC(=O)OCc1ccc(C)cc1 + ClCl -> COC(=O)OCc1ccc(C)cc1Cl + Cl: -29.4
COC(=O)OCc1ccc(Cl)cc1 + ClCl -> COC(=O)OC(Cl)c1ccc(Cl)cc1 + Cl: -28.8
COC(=O)OCc1ccc(Cl)cc1 + ClCl -> O=C(OCCl)OCc1ccc(Cl)cc1 + Cl: -28.1
COC(=O)OCc1ccc(Cl)cc1 + O -> COC(=O)O + OCc1ccc(Cl)cc1: 4.7
COC(=O)OCc1ccc(Cl)cc1 + ClCl -> COC(=O)OCc1ccc(Cl)cc1Cl + Cl: -28.5
COC(=O)OCc1ccc(Cl)cc1 + ClCl -> COC(=O)OCc1ccc(Cl)c(Cl)c1 + Cl: -27.0
COC(=O)OCc1ccc(Cl)cc1 + O[N+](=O)[O-] -> COC(=O)OCc1ccc(Cl)c([N+](=O)[O-])c1 + O: -23.1
COC(=O)OCc1ccc(Cl)cc1 + C -> COC(=O)OC + Cc1ccc(Cl)cc1: 4.0
COC(=O)OCc1ccc(Cl)cc1 + O -> CO + O=C(O)OCc1ccc(Cl)cc1: 4.7
COC(=O)OCc1ccc(F)cc1 + ClCl -> COC(=O)OC(Cl)c1ccc(F)cc1 + Cl: -28.8
COC(=O)OCc1ccc(F)cc1 + ClCl -> O=C(OCCl)OCc1ccc(F)cc1 + Cl: -28.2
COC(=O)OCc1ccc(F)cc1 + O -> CO + O=C(O)OCc1ccc(F)cc1: 4.7
COC(=O)OCc1ccc(F)cc1 + ClCl -> COC(=O)OCc1ccc(F)cc1Cl + Cl: -28.4
COC(=O)OCc1ccc(F)cc1 + ClCl -> COC(=O)OCc1ccc(F)c(Cl)c1 + Cl: -26.5
COC(=O)OCc1ccc(F)cc1 + O[N+](=O)[O-] -> COC(=O)OCc1ccc(F)cc1[N+](=O)[O-] + O: -26.4
COC(=O)OCc1ccc(F)cc1 + O[N+](=O)[O-] -> COC(=O)OCc1ccc(F)c([N+](=O)[O-])c1 + O: -22.9
COC(=O)OCc1ccc(F)cc1 + O -> COC(=O)O + OCc1ccc(F)cc1: 5.0
COC(=O)OCc1ccc(OC)cc1 + ClCl -> COC(=O)OCc1ccc(OC)cc1Cl + Cl: -29.2
COC(=O)OCc1ccc(OC)cc1 + ClCl -> COc1ccc(COC(=O)OCCl)cc1 + Cl: -28.3
COC(=O)OCc1ccc(OC)cc1 + O[N+](=O)[O-] -> COC(=O)OCc1ccc(OC)c([N+](=O)[O-])c1 + O: -24.7
COC(=O)OCc1ccc(OC)cc1 + ClCl -> COC(=O)OCc1ccc(OC)c(Cl)c1 + Cl: -27.6
COC(=O)OCc1ccc(OC)cc1 + O[N+](=O)[O-] -> COC(=O)OCc1ccc(OC)cc1[N+](=O)[O-] + O: -28.1
COC(=O)OCc1ccc(OC)cc1 + ClCl -> COC(=O)OC(Cl)c1ccc(OC)cc1 + Cl: -29.2
COC(=O)OCc1ccc(OC)cc1 + O -> COC(=O)O + COc1ccc(CO)cc1: 4.5
COC(=O)OCc1ccc(OC)cc1 + C -> COC(=O)OC + COc1ccc(C)cc1: 4.9
COC(=O)OCc1ccc([N+](=O)[O-])cc1 + O[N+](=O)[O-] -> COC(=O)OCc1ccc([N+](=O)[O-])c([N+](=O)[O-])c1 + O: -18.9
COC(=O)OCc1ccc([N+](=O)[O-])cc1 + ClCl -> COC(=O)OCc1ccc([N+](=O)[O-])c(Cl)c1 + Cl: -22.1
COC(=O)OCc1ccc([N+](=O)[O-])cc1 + ClCl -> O=C(OCCl)OCc1ccc([N+](=O)[O-])cc1 + Cl: -27.9
COC(=O)OCc1ccc([N+](=O)[O-])cc1 + O -> CO + O=C(O)OCc1ccc([N+](=O)[O-])cc1: 4.9
COC(=O)OCc1ccc([N+](=O)[O-])cc1 + ClCl -> COC(=O)OCc1ccc([N+](=O)[O-])cc1Cl + Cl: -27.9
COC(=O)OCc1ccc([N+](=O)[O-])cc1 + 3 [H][H] -> COC(=O)OCc1ccc(N)cc1 + 2 O: -110.0
COC(=O)OCc1ccc([N+](=O)[O-])cc1 + O[N+](=O)[O-] -> COC(=O)OCc1ccc([N+](=O)[O-])cc1[N+](=O)[O-] + O: -25.4
COC(=O)OCc1ccc([N+](=O)[O-])cc1 + O -> COC(=O)O + O=[N+]([O-])c1ccc(CO)cc1: 3.7
COC(=O)OCc1ccccc1 + ClCl -> COC(=O)OCc1cccc(Cl)c1 + Cl: -29.3
COC(=O)OCc1ccccc1 + C -> COC(=O)OC + Cc1ccccc1: 4.1
COC(=O)OCc1ccccc1 + O -> CO + O=C(O)OCc1ccccc1: 4.6
COC(=O)OCc1ccccc1 + O[N+](=O)[O-] -> COC(=O)OCc1ccc([N+](=O)[O-])cc1 + O: -30.3
COC(=O)OCc1ccccc1 + ClCl -> COC(=O)OCc1ccc(Cl)cc1 + Cl: -29.4
COC(=O)OCc1ccccc1 + ClCl -> COC(=O)OC(Cl)c1ccccc1 + Cl: -29.1
COC(=O)OCc1ccccc1 + O[N+](=O)[O-] -> COC(=O)OCc1cccc([N+](=O)[O-])c1 + O: -30.3
COC(=O)OCc1ccccc1 + O -> COC(=O)O + OCc1ccccc1: 4.0